# Conformers (computed, gas phase, atoms numbered as in the SMILES, hydrogens last, machine-learned potential, ±0.4 kJ/mol)

## C(#C[C@@H]1CC[C@@]23CCCC[C@H]2SC[C@@H]3C1)c1nccc2nnsc12

conformer,shape,ΔE (kJ/mol)
1,C2 on C3 equatorial; C7 on C6 axial; C11 on C6 equatorial; C13 on C14 equatorial; C5 on C6 axial; C14 on C6 equatorial; S12 on C11 equatorial,0.0
2,C2 on C3 equatorial; C7 on C6 axial; C11 on C6 equatorial; C13 on C14 equatorial; C5 on C6 axial; C14 on C6 equatorial; S12 on C11 equatorial,0.4
3,differs in other angles,13.0
4,differs in other angles,13.1

## C(#C[C@@H]1CC[C@@H]2CC[C@@H]2CC1)c1cccnc1

conformer,shape,ΔE (kJ/mol)
1,differs in other angles,0.0
2,differs in other angles,10.4
3,differs in other angles,10.4
4,differs in other angles,10.6
5,differs in other angles,19.5

## C(#C[C@@H]1CC[C@@H]2CCC[C@@H]21)c1ccccc1

conformer,shape,ΔE (kJ/mol)
1,differs in other angles,0.0
2,differs in other angles,4.3
3,differs in other angles,5.6

## C(#C[C@@H]1CC[C@@H]2CCCC[C@@]23CCN[C@@H]3CN1)C1CCCCC1

conformer,shape,ΔE (kJ/mol)
1,C5 on C6 axial; C12 on C11 axial; C15 on C11 equatorial; C1 on C18 equatorial,0.0
2,C5 on C6 axial; C12 on C11 axial; C15 on C11 equatorial; C1 on C18 equatorial,11.8
3,differs in other angles,17.7
4,differs in other angles,30.0

## C(#C[C@@H]1CC[C@H]2CCCC[C@@]23CCN[C@H]3CN1)C1CCCCC1

conformer,shape,ΔE (kJ/mol)
1,differs in other angles,0.0
2,differs in other angles,10.6
3,differs in other angles,10.8
4,hydrogen bond N14-H···N17 2.21 Å,31.5

## C(#C[C@@H]1CC[C@H]2CCCC[C@]23CCN[C@@H]3CN1)C1CCCCC1

conformer,shape,ΔE (kJ/mol)
1,C5 on C6 equatorial; C12 on C11 equatorial; C15 on C11 axial; C1 on C18 equatorial,0.0
2,differs in other angles,9.7
3,C5 on C6 axial; C12 on C11 axial; C15 on C11 equatorial; C1 on C18 axial,11.2
4,differs in other angles,20.9
5,differs in other angles,33.9